**Conformers (computed, gas phase, atoms numbered as in the SMILES, hydrogens last, ±0.1 kcal/mol)**

CS[C@H]1C=C[C@@H](c2ccc(C(F)(F)F)cc2)C=C1

conformer: shape | energy above the lowest (kcal/mol)
- 1: C1-S2-C3-C4 -63°; C5-C6-C7-C8 63°; C9-C10-C11-F12 -88° | 0.00
- 2: C1-S2-C3-C4 168°; C5-C6-C7-C8 -114°; C9-C10-C11-F12 -93° | 1.21

C=CC[C@@H](CC=O)CCC(C)=O

- 1: C1-C2-C3-C4 -118°; C2-C3-C4-C5 68°; C3-C4-C5-C6 -170°; C4-C5-C6-O7 -128°; C3-C4-C8-C9 75° | 0.00
- 2: C1-C2-C3-C4 123°; C2-C3-C4-C5 170°; C3-C4-C5-C6 71°; C4-C5-C6-O7 110°; C3-C4-C8-C9 -178° | 0.78
- 3: C1-C2-C3-C4 -117°; C2-C3-C4-C5 56°; C3-C4-C5-C6 65°; C4-C5-C6-O7 -19°; C3-C4-C8-C9 166° | 0.87
- 4: C1-C2-C3-C4 122°; C2-C3-C4-C5 176°; C3-C4-C5-C6 -65°; C4-C5-C6-O7 120°; C3-C4-C8-C9 -66° | 1.17
- 5: C1-C2-C3-C4 -118°; C2-C3-C4-C5 58°; C3-C4-C5-C6 65°; C4-C5-C6-O7 2°; C3-C4-C8-C9 -179° | 1.27

O/N=C\OB(O)c1cccs1

- 1: H12-O1-N2-C3 -176°; N2-C3-O4-B5 -52°; C3-O4-B5-O6 10°; O4-B5-O6-H14 19°; O4-B5-C7-C8 -179°; hydrogen bond O6-H···O1 1.90 Å | 0.00
- 2: H12-O1-N2-C3 -180°; N2-C3-O4-B5 -180°; C3-O4-B5-O6 0°; O4-B5-O6-H14 -180°; O4-B5-C7-C8 0° | 0.34
- 3: H12-O1-N2-C3 -180°; N2-C3-O4-B5 -179°; C3-O4-B5-O6 0°; O4-B5-O6-H14 -180°; O4-B5-C7-C8 -179° | 0.59
- 4: H12-O1-N2-C3 0°; N2-C3-O4-B5 179°; C3-O4-B5-O6 0°; O4-B5-O6-H14 179°; O4-B5-C7-C8 179° | 1.51

COC(=O)c1ccc(C)c([N+](=O)[O-])c1

- 1: C1-O2-C3-O4 0°; O2-C3-C5-C6 179°; C8-C10-N11-O12 149° | 0.00
- 2: C1-O2-C3-O4 1°; O2-C3-C5-C6 2°; C8-C10-N11-O12 -148° | 0.38

C=C[C@@H](OC/C=C/O)C(=C)C

- 1: C1-C2-C3-O4 -3°; C2-C3-O4-C5 -172°; C3-O4-C5-C6 68°; O4-C5-C6-C7 -117°; C6-C7-O8-H20 0° | 0.00
- 2: C1-C2-C3-O4 -4°; C2-C3-O4-C5 -171°; C3-O4-C5-C6 176°; O4-C5-C6-C7 116°; C6-C7-O8-H20 1° | 0.67
- 3: C1-C2-C3-O4 -11°; C2-C3-O4-C5 -81°; C3-O4-C5-C6 -73°; O4-C5-C6-C7 117°; C6-C7-O8-H20 -1° | 1.21
- 4: C1-C2-C3-O4 -12°; C2-C3-O4-C5 -81°; C3-O4-C5-C6 177°; O4-C5-C6-C7 -117°; C6-C7-O8-H20 -1° | 1.65
- 5: C1-C2-C3-O4 0°; C2-C3-O4-C5 -169°; C3-O4-C5-C6 -174°; O4-C5-C6-C7 4°; C6-C7-O8-H20 0° | 1.71

C=C[C@@H](OC/C=C\O)C(=C)C

- 1: C1-C2-C3-O4 -7°; C2-C3-O4-C5 -172°; C3-O4-C5-C6 71°; O4-C5-C6-C7 31°; C6-C7-O8-H20 -6°; hydrogen bond O8-H···O4 1.92 Å | 0.00
- 2: C1-C2-C3-O4 3°; C2-C3-O4-C5 -168°; C3-O4-C5-C6 -171°; O4-C5-C6-C7 20°; C6-C7-O8-H20 -5°; hydrogen bond O8-H···O4 1.84 Å | 0.30
- 3: C1-C2-C3-O4 125°; C2-C3-O4-C5 -174°; C3-O4-C5-C6 176°; O4-C5-C6-C7 -16°; C6-C7-O8-H20 4°; hydrogen bond O8-H···O4 1.85 Å | 1.20
- 4: C1-C2-C3-O4 122°; C2-C3-O4-C5 -73°; C3-O4-C5-C6 -179°; O4-C5-C6-C7 -7°; C6-C7-O8-H20 0°; hydrogen bond O8-H···O4 1.83 Å | 1.56
- 5: C1-C2-C3-O4 113°; C2-C3-O4-C5 63°; C3-O4-C5-C6 156°; O4-C5-C6-C7 -6°; C6-C7-O8-H20 2°; hydrogen bond O8-H···O4 1.82 Å | 2.84